## Computed geometry (isolated molecules, Å, at the energy minimum)

21
C8H7N5O
N -0.652 -0.136 2.384
N 0.294 -0.790 -4.400
C -0.862 -1.579 -2.060
N 0.880 1.402 1.386
H -0.973 0.023 4.401
C 0.440 1.510 3.726
N -0.554 -1.805 -4.412
C -1.122 -2.195 -3.268
C 0.024 0.389 1.363
N 0.590 -0.154 -3.283
H 0.606 1.965 4.689
H 1.540 0.215 -0.812
O -0.226 -0.214 0.192
H -1.803 -3.030 -3.354
C 0.461 0.289 -0.945
H 0.222 1.339 -1.111
H 1.775 2.786 2.615
C -0.432 0.438 3.561
C 1.079 1.958 2.586
H -1.318 -1.884 -1.132
C 0.031 -0.527 -2.125

Structure: c1cnc(OCc2ccnnn2)nc1

11
C4H4N2O
H -0.469 -2.128 1.806
H -0.331 -2.164 -0.634
H 0.098 -0.115 -1.946
N 0.644 3.160 -1.623
C 0.435 2.183 -1.032
O -0.148 -0.157 2.009
H 0.017 0.615 1.417
C -0.283 -1.222 1.246
C -0.204 -1.230 -0.112
C 0.042 -0.047 -0.862
N 0.200 1.104 -0.268

Structure: N#C/N=C/C=C\O

11
C4H4N2O
N -3.242 0.435 1.296
C -2.118 0.712 1.407
H 1.072 0.967 1.023
C -0.152 -0.250 -0.294
C 0.857 -0.674 -1.074
H 2.708 -0.696 -1.513
H -1.152 -0.593 -0.514
N -0.847 1.093 1.620
C 0.060 0.638 0.820
O 2.133 -0.289 -0.864
H 0.682 -1.343 -1.906

Structure: N#C/N=C\C=C/O

11
C4H4N2O
C -0.204 0.903 0.762
H -0.246 -1.659 -2.160
H -0.991 1.640 0.633
N 0.523 1.049 1.820
C -0.079 -0.118 -0.240
N 2.377 -0.579 2.255
C 1.508 0.155 2.017
O -0.947 -1.011 -2.285
H -1.709 0.615 -1.388
H 0.699 -0.865 -0.135
C -0.931 -0.128 -1.280

Structure: N#C/N=C\C=C\O

16
C7H6BrNO
H -0.198 -0.481 3.103
H -0.593 2.157 -2.620
C 0.072 0.214 1.086
O 1.140 0.354 -2.333
H 0.215 2.833 -1.203
H -0.223 -2.865 2.418
N 0.067 -2.494 0.414
Br 0.142 2.013 1.655
C 0.407 0.723 -1.440
C -0.094 -2.088 1.677
H 0.375 -1.869 -1.524
C 0.235 -1.545 -0.501
C -0.089 -0.757 2.065
H -1.306 1.972 -0.990
C 0.234 -0.167 -0.242
C -0.384 1.999 -1.565

Structure: CC(=O)c1cnccc1Br